Distorted molecules: computed positions (bohr), displacements from the relaxed shape (bohr), forces (hartree/bohr, ±0.00018) and work on the way back, half of force times distance (hartree); atoms in the order of the SMILES, hydrogens last

N#C[C@](O)(CC(F)(F)F)B(O)O

atom x y z dx dy dz Fx Fy Fz work
N1 4.828 -3.726 1.373 0.048 -0.015 -0.007 -0.0104 0.0086 -0.0029 0.0003
C2 3.251 -2.222 1.081 0.014 -0.043 -0.072 -0.0047 0.0106 0.0019 0.0003
C3 1.225 -0.131 0.752 -0.048 0.084 -0.037 0.0126 -0.0516 0.0191 0.0028
O4 1.849 1.972 2.162 -0.060 0.012 -0.048 -0.0093 -0.0066 0.0229 0.0003
C5 -1.250 -1.311 1.728 -0.040 -0.020 -0.087 0.0319 0.0033 0.0591 0.0032
C6 -3.314 0.605 1.608 0.091 0.088 0.047 -0.0534 -0.0887 -0.0684 0.0079
F7 -5.605 -0.784 1.798 -0.007 -0.061 0.030 0.0219 0.0162 0.0055 0.0005
F8 -3.421 2.352 3.155 -0.016 0.025 -0.144 0.0056 0.0531 0.0503 0.0030
F9 -3.438 1.534 -0.768 -0.023 -0.130 -0.054 0.0038 0.0123 -0.0013 0.0008
B10 1.107 0.365 -2.093 -0.050 0.026 0.099 -0.0044 0.0168 -0.0754 0.0034
O11 0.095 -1.437 -3.773 -0.136 0.070 -0.078 0.0176 0.0274 -0.0251 -0.0007
O12 2.106 2.727 -2.787 -0.020 0.124 0.113 -0.0099 -0.0274 -0.0095 0.0021
H13 2.632 3.139 1.080 -0.029 -0.028 0.001 0.0112 0.0181 -0.0141 0.0004
H14 -1.651 -3.104 0.810 0.038 -0.100 0.026 -0.0066 0.0076 -0.0046 0.0006
H15 -0.940 -1.734 3.850 0.070 0.014 0.040 -0.0058 0.0048 -0.0327 0.0008
H16 0.173 -1.126 -5.695 -0.050 0.056 -0.220 0.0002 -0.0037 0.0606 0.0068
H17 2.126 3.015 -4.604 -0.003 0.030 0.064 -0.0003 -0.0008 0.0145 -0.0005

Sum of the work: 0.0322 hartree. Energy above the relaxed shape: 0.0325 hartree

C=CS(=O)(=O)CCN

atom x y z dx dy dz Fx Fy Fz work
C1 -3.119 -2.612 -2.775 0.177 -0.378 -0.103 0.0540 0.0191 0.1208 0.0051
C2 -0.685 -1.530 -2.999 0.223 0.055 0.096 -0.1406 -0.0430 -0.0564 0.0196
S3 1.414 -2.170 -0.846 0.025 -0.168 -0.118 -0.3792 0.2512 0.2405 0.0400
O4 3.391 -3.003 -1.741 -0.127 0.209 0.143 0.4236 -0.2006 -0.1860 0.0612
O5 -0.048 -3.194 1.174 -0.225 -0.073 -0.256 0.0158 -0.0220 0.0132 0.0027
C6 2.165 1.162 0.142 -0.126 0.030 0.087 -0.0065 0.0012 -0.0334 0.0010
C7 0.063 2.957 1.626 -0.241 0.386 0.073 -0.0446 -0.3202 -0.0210 0.0572
N8 0.373 1.675 4.017 0.037 -0.101 -0.170 -0.0865 0.0335 0.0933 0.0112
H9 -4.807 -2.219 -3.627 -0.107 -0.127 0.520 -0.0289 0.0097 -0.0489 0.0118
H10 -3.759 -3.201 -0.591 0.097 -0.248 0.253 0.0279 0.0035 -0.0628 0.0070
H11 -0.485 -0.737 -4.812 -0.290 0.162 0.069 0.0243 0.0148 -0.0160 0.0029
H12 4.145 0.887 0.734 0.123 -0.023 -0.420 -0.0120 0.0042 0.0313 0.0074
H13 2.726 2.231 -1.505 -0.023 0.184 0.228 -0.0096 -0.0028 -0.0254 0.0030
H14 0.836 4.434 1.438 0.037 -0.136 -0.038 0.0877 0.2193 -0.0105 0.0131
H15 -1.736 2.422 0.711 -0.202 0.056 0.094 0.0064 0.0224 -0.0011 0.0001
H16 -0.638 -0.030 4.397 -0.465 0.034 0.089 0.0281 0.0157 -0.0394 0.0080
H17 -1.132 2.644 5.049 -0.207 -0.146 -0.151 0.0402 -0.0058 0.0020 0.0039

Sum of the work: 0.2551 hartree. Energy above the relaxed shape: 0.2453 hartree

O=C(O)c1cc(Br)on1

atom x y z dx dy dz Fx Fy Fz work
O1 -4.290 2.312 -0.043 -0.012 0.005 -0.078 0.0245 0.0004 -0.0022 0.0001
C2 -2.141 2.366 -0.858 0.070 0.032 0.024 -0.0504 0.0021 0.0050 0.0017
O3 -1.425 4.082 -2.513 0.054 0.008 0.049 -0.0359 0.0203 0.0059 0.0007
C4 -0.278 0.458 -0.212 -0.021 0.042 0.016 -0.0199 -0.0279 0.0380 0.0001
C5 -0.469 -1.614 1.519 -0.019 0.007 0.027 0.0126 0.0103 -0.0139 0.0003
C6 1.853 -2.665 1.297 -0.010 0.035 -0.018 -0.0268 -0.0270 0.0299 0.0006
Br7 3.289 -5.409 2.917 0.003 0.047 0.014 -0.0007 -0.0016 0.0007 0.0000
O8 3.262 -1.537 -0.333 -0.080 -0.073 0.012 0.0212 0.0338 -0.0280 0.0022
N9 1.888 0.541 -1.233 -0.076 0.014 0.086 0.0484 0.0024 -0.0325 0.0032
H10 0.159 3.690 -3.134 -0.091 -0.052 -0.083 0.0448 -0.0083 -0.0152 0.0012
H11 -1.971 -2.199 2.659 0.060 -0.039 0.017 -0.0177 -0.0044 0.0124 0.0003

Sum of the work: 0.0105 hartree. Energy above the relaxed shape: 0.0103 hartree